Bond strengths of C=CC(C(=C)C)S(C)=O, computed (gas phase, 298.15 K, from a machine-learned potential, ±0.5 kcal/mol):

| bond | radicals formed | bond dissociation enthalpy (kcal/mol) |
| --- | --- | --- |
| C-C | [CH]=C + C=C(C)[CH]S(C)=O | 88.8 |
| C-C | C=C[CH]S(C)=O + C=[C]C | 83.6 |
| C-C | C=[C]C(C=C)S(C)=O + [CH3] | 99.6 |
| C-S | C=C[CH]C(=C)C + C[S]=O | 30.6 |
| C-S | C=CC([S]=O)C(=C)C + [CH3] | 55.0 |
| C-H | [CH]=CC(C(=C)C)S(C)=O + [H] | 111.5 |
| C-H | C=[C]C(C(=C)C)S(C)=O + [H] | 107.6 |
| C-H | C=C[C](C(=C)C)S(C)=O + [H] | 81.7 |
| C-H | [CH]=C(C)C(C=C)S(C)=O + [H] | 112.0 |
| C-H | [CH2]C(=C)C(C=C)S(C)=O + [H] | 88.7 |
| C-H | [CH2]S(=O)C(C=C)C(=C)C + [H] | 101.4 |